Geometry of CP(C)Nc1c([N+](=O)[O-])cccc1S(N)(=O)=O, C8H12N3O4PS (computed, isolated molecules, Å, at the energy minimum):

Rotational constants (GHz): 0.522, 0.359, 0.239

29
C8H12N3O4PS
C 0.356 -0.054 3.419
P -0.102 -1.003 1.928
C 1.386 -2.074 1.829
N 0.318 0.127 0.698
C -0.458 0.494 -0.380
C -1.859 0.584 -0.359
N -2.622 0.471 0.888
O -2.180 1.046 1.873
O -3.677 -0.139 0.846
C -2.614 0.886 -1.484
C -1.990 1.180 -2.684
C -0.604 1.136 -2.748
C 0.140 0.781 -1.631
S 1.886 0.605 -1.843
N 2.200 -0.996 -1.765
O 2.203 1.014 -3.167
O 2.533 1.182 -0.705
H -0.366 0.744 3.569
H 1.357 0.370 3.332
H 0.328 -0.721 4.281
H 2.311 -1.494 1.797
H 1.325 -2.719 0.952
H 1.414 -2.718 2.708
H 1.262 0.492 0.656
H -3.688 0.915 -1.384
H -2.572 1.445 -3.553
H -0.078 1.356 -3.665
H 1.982 -1.401 -0.865
H 1.811 -1.511 -2.543